Bond lengths and angles (calculated, isolated molecules, atoms numbered as in the SMILES, hydrogens last)

C=C[C@H](CF)O/C=C\CN

bond: length (Å)
- C1=C2: 1.331
- C2-C3: 1.499
- C3-C4: 1.519
- C4-F5: 1.384
- C3-O6: 1.416
- O6-C7: 1.367
- C7=C8: 1.331
- C8-C9: 1.494
- C9-N10: 1.466

angle: value (degrees)
- C1-C2-C3: 124.1
- C2-C3-C4: 111.8
- C2-C3-O6: 113.1
- C4-C3-O6: 104.8
- C3-C4-F5: 108.8
- C3-O6-C7: 114.8
- O6-C7-C8: 122.2
- C7-C8-C9: 124.9
- C8-C9-N10: 109.6

C=C[C@H](CF)O/C=C/COC

bond: length (Å)
- C1=C2: 1.330
- C2-C3: 1.500
- C3-C4: 1.511
- C4-F5: 1.381
- C3-O6: 1.422
- O6-C7: 1.355
- C7=C8: 1.335
- C8-C9: 1.496
- C9-O10: 1.418
- O10-C11: 1.410

angle: value (degrees)
- C1-C2-C3: 123.7
- C2-C3-C4: 110.2
- C2-C3-O6: 111.4
- C4-C3-O6: 105.9
- C3-C4-F5: 110.1
- C3-O6-C7: 117.3
- O6-C7-C8: 128.8
- C7-C8-C9: 120.7
- C8-C9-O10: 113.2
- C9-O10-C11: 112.5

C=C[C@H](CF)O/C=C/Cc1ccccc1

bond: length (Å)
- C1=C2: 1.330
- C2-C3: 1.504
- C3-C4: 1.511
- C4-F5: 1.382
- C3-O6: 1.415
- O6-C7: 1.360
- C7=C8: 1.334
- C8-C9: 1.499
- C9-C10: 1.513
- C10:C11: 1.393
- C11:C12: 1.391
- C12:C13: 1.390
- C13:C14: 1.391
- C14:C15: 1.390
- C15:C10: 1.395

angle: value (degrees)
- C1-C2-C3: 124.2
- C2-C3-C4: 109.5
- C2-C3-O6: 113.2
- C4-C3-O6: 106.4
- C3-C4-F5: 110.4
- C3-O6-C7: 117.3
- O6-C7-C8: 128.3
- C7-C8-C9: 121.7
- C8-C9-C10: 113.1
- C9-C10-C11: 120.6
- C9-C10-C15: 120.8
- C11-C10-C15: 118.6
- C10-C11-C12: 120.9
- C11-C12-C13: 120.1

C=C[C@H](CF)O/C=C\Cc1ccccc1

bond: length (Å)
- C1=C2: 1.331
- C2-C3: 1.498
- C3-C4: 1.509
- C4-F5: 1.382
- C3-O6: 1.423
- O6-C7: 1.367
- C7=C8: 1.332
- C8-C9: 1.501
- C9-C10: 1.511
- C10:C11: 1.397
- C11:C12: 1.389
- C12:C13: 1.393
- C13:C14: 1.389
- C14:C15: 1.393
- C15:C10: 1.392

angle: value (degrees)
- C1-C2-C3: 123.5
- C2-C3-C4: 110.8
- C2-C3-O6: 111.1
- C4-C3-O6: 106.2
- C3-C4-F5: 110.0
- C3-O6-C7: 114.8
- O6-C7-C8: 121.5
- C7-C8-C9: 124.0
- C8-C9-C10: 112.1
- C9-C10-C11: 119.9
- C9-C10-C15: 121.3
- C11-C10-C15: 118.8
- C10-C11-C12: 120.5
- C11-C12-C13: 120.2

C=C[C@H](CF)O/C=C/O

bond: length (Å)
- C1=C2: 1.331
- C2-C3: 1.499
- C3-C4: 1.509
- C4-F5: 1.381
- C3-O6: 1.425
- O6-C7: 1.375
- C7=C8: 1.331
- C8-O9: 1.364

angle: value (degrees)
- C1-C2-C3: 123.6
- C2-C3-C4: 110.5
- C2-C3-O6: 111.1
- C4-C3-O6: 106.3
- C3-C4-F5: 110.2
- C3-O6-C7: 113.5
- O6-C7-C8: 119.7
- C7-C8-O9: 125.4

C=C[C@H](CF)O/C=C/OC(C)=O

bond: length (Å)
- C1=C2: 1.330
- C2-C3: 1.500
- C3-C4: 1.512
- C4-F5: 1.382
- C3-O6: 1.424
- O6-C7: 1.356
- C7=C8: 1.332
- C8-O9: 1.390
- O9-C10: 1.354
- C10-C11: 1.497
- C10=O12: 1.202

angle: value (degrees)
- C1-C2-C3: 123.2
- C2-C3-C4: 111.8
- C2-C3-O6: 111.9
- C4-C3-O6: 106.0
- C3-C4-F5: 110.6
- C3-O6-C7: 117.3
- O6-C7-C8: 127.1
- C7-C8-O9: 116.9
- C8-O9-C10: 116.2
- O9-C10-C11: 110.4
- O9-C10-O12: 123.7
- C11-C10-O12: 125.9